## Bonds broken and formed, calculated (gas phase, 298.15 K, bond dissociation enthalpies in kJ/mol, machine-learned potential, ±2 kJ/mol)

C=CCC=CC(=O)CC + ammonia (N) -> C=CCC=CN + propanal (CCC=O)
Broken: C-C in C=CCC=CC(=O)CC 404, N-H in ammonia (N) 449
Formed: C-N in C=CCC=CN 429, C-H in propanal (CCC=O) 374
ΔH = 853 - 803 = 50 kJ/mol

C=CCC=CC(=O)CC(C)=O + ammonia (N) -> CC(=O)CN + C=CCC=CC=O
Broken: C-C in C=CCC=CC(=O)CC(C)=O 326, N-H in ammonia (N) 449
Formed: C-N in CC(=O)CN 338, C-H in C=CCC=CC=O 378
ΔH = 775 - 716 = 59 kJ/mol

C=CCC=CC(=O)CCN + hydrogen ([H][H]) -> C=CCC=CC(C)=O + methylamine (CN)
Broken: C-C in C=CCC=CC(=O)CCN 329, H-H in hydrogen ([H][H]) 435
Formed: C-H in C=CCC=CC(C)=O 406, C-H in methylamine (CN) 388
ΔH = 764 - 794 = -30 kJ/mol

C=CCC=CC(=O)CCO + hydrogen bromide (Br) -> O=C(C=CCBr)CCO + ethylene (C=C)
Broken: C-C in C=CCC=CC(=O)CCO 347, Br-H in hydrogen bromide (Br) 365
Formed: C-Br in O=C(C=CCBr)CCO 220, C-H in ethylene (C=C) 462
ΔH = 712 - 682 = 30 kJ/mol

CC#CC=CC(=O)CC1CO1 + hydrogen bromide (Br) -> O=C(Br)CC1CO1 + C=CC#CC
Broken: C-C in CC#CC=CC(=O)CC1CO1 414, Br-H in hydrogen bromide (Br) 365
Formed: C-Br in O=C(Br)CC1CO1 290, C-H in C=CC#CC 472
ΔH = 779 - 762 = 17 kJ/mol